## Calculated isomers (gas phase, 298.15 K)

### C11H9F2NO4 (±0.03 eV)

isomer: relative enthalpy (eV)
O=C(/C=C(\O)C(F)F)Cc1ccc([N+](=O)[O-])cc1: 0.534
O=C(/C=C/c1ccc([N+](=O)[O-])cc1)OCC(F)F: 0.506
O=C1OC[C@H](C(F)F)[C@H]1c1ccc([N+](=O)[O-])cc1: 0.000

### C8H10N2O2 (±0.01 eV)

CCOc1cc(/C=N\O)ccn1: 0.114
CCOc1cc(/C=N/O)ccn1: 0.000